## Computed geometry and vibrations (isolated molecules, Å, at the energy minimum)

### C#CC[C@H]1CC[C@@H](CC(=O)O)CC1, C11H16O2

Harmonic vibrations (cm^-1): 32, 39, 73, 79, 132, 174, 219, 247, 284, 328, 341, 355, 387, 429, 457, 479, 524, 594, 640, 642, 650, 661, 683, 793, 798, 833, 870, 890, 912, 929, 961, 970, 994, 1009, 1062, 1087, 1103, 1112, 1143, 1154, 1181, 1188, 1227, 1263, 1271, 1291, 1304, 1314, 1342, 1355, 1360, 1376, 1387, 1394, 1398, 1414, 1436, 1466, 1479, 1491, 1500, 1502, 1512, 1814, 2171, 3005, 3021, 3027, 3028, 3030, 3038, 3042, 3061, 3064, 3070, 3076, 3079, 3088, 3103, 3463, 3770
Zero-point energy: 157.9 kcal/mol
Entropy at 298.15 K (vibrations below 60 cm^-1 counted as 60): 472.2 J/(mol K)
Rotational constants (GHz): 1.242, 0.467, 0.403

29
C#CC[C@H]1CC[C@@H](CC(=O)O)CC1
H 0.604 -1.026 2.165
H -0.198 -2.423 -1.253
C 1.534 -0.389 -1.099
C -1.706 2.584 -0.536
C -0.251 -1.957 -0.264
C 0.096 0.820 1.153
O 0.135 -3.553 1.513
H -0.944 0.530 0.985
H 1.574 2.039 0.209
H 1.571 -0.978 -2.018
H 1.807 -2.047 0.235
H 0.103 1.417 2.068
H -3.849 2.038 -1.037
H -2.009 -4.185 1.170
H 1.041 1.452 -2.112
C 1.067 -1.263 0.066
C 0.972 -0.417 1.339
C -0.318 2.913 -0.212
H 2.557 -0.060 -0.895
H 0.091 3.534 -1.011
H -0.303 3.514 0.700
H -1.093 -1.266 -0.307
H -0.358 0.539 -1.591
C 0.566 1.674 -0.021
C -0.600 -3.055 0.701
O -1.878 -3.465 0.541
C 0.651 0.840 -1.296
C -2.844 2.287 -0.803
H 1.981 -0.097 1.611

### C#CC[C@H]1CC[C@@H](Cc2ccccc2)CC1, C16H20

Harmonic vibrations (cm^-1): 27, 33, 44, 64, 104, 138, 196, 225, 234, 277, 332, 344, 351, 360, 411, 423, 444, 457, 517, 536, 595, 628, 630, 640, 647, 711, 758, 792, 800, 820, 830, 859, 890, 915, 928, 944, 952, 968, 985, 986, 1004, 1006, 1019, 1050, 1063, 1078, 1104, 1109, 1117, 1134, 1164, 1172, 1187, 1198, 1212, 1234, 1239, 1284, 1294, 1302, 1313, 1332, 1344, 1355, 1367, 1369, 1385, 1388, 1392, 1399, 1412, 1477, 1486, 1487, 1491, 1496, 1498, 1508, 1533, 1632, 1654, 2172, 2990, 3012, 3016, 3021, 3023, 3025, 3043, 3044, 3063, 3067, 3070, 3077, 3082, 3089, 3166, 3170, 3184, 3194, 3206, 3463
Zero-point energy: 199.1 kcal/mol
Entropy at 298.15 K (vibrations below 60 cm^-1 counted as 60): 507.8 J/(mol K)
Rotational constants (GHz): 1.583, 0.215, 0.210

36
C#CC[C@H]1CC[C@@H](Cc2ccccc2)CC1
H 2.296 -1.047 -0.035
H -0.937 0.158 -2.078
C -1.748 0.742 2.724
C -1.103 1.375 0.363
H 0.346 -3.453 -1.969
H 2.273 -1.942 -2.258
H 0.250 -2.718 -6.121
H 0.485 3.080 1.740
H 0.741 3.300 4.182
H -2.023 0.841 0.114
H -2.449 0.025 2.317
C 0.044 2.579 3.778
C 0.192 -0.802 0.272
C 0.086 0.628 -0.249
H 1.418 -2.565 0.016
H 1.096 -0.111 -3.489
C 1.330 -1.536 -1.884
C -0.709 1.782 4.634
H 0.294 -0.799 1.358
H 1.002 1.158 0.039
H -0.763 -2.104 -2.076
H 2.103 0.441 -2.160
H -0.598 1.879 5.705
H -1.172 2.362 -0.102
H -0.032 1.655 -2.142
H -0.744 -1.327 0.052
C -1.607 0.864 4.103
C -0.997 1.532 1.855
C 0.237 -2.645 -5.062
C 0.216 -2.459 -2.402
C 1.186 -0.104 -2.402
H -2.198 0.242 4.761
C 1.373 -1.539 -0.355
C -0.101 2.453 2.402
C 0.213 -2.573 -3.859
C 0.003 0.627 -1.773